Calculated enthalpies of homolysis (isolated molecules, 298.15 K, from a machine-learned potential, ±0.6 kcal/mol):

Cc1ccc(-c2ccncn2)cc1:

bond: radicals formed, enthalpy of homolysis (kcal/mol)
C-C: Cc1cc[c]cc1 + [c]1ccncn1, 114.8
C-H: Cc1[c]cc(-c2ccncn2)cc1 + [H] (hydrogen atom), 112.8
C-H: Cc1ccc(-c2[c]cncn2)cc1 + [H] (hydrogen atom), 112.6
C-H: Cc1c[c]c(-c2ccncn2)cc1 + [H] (hydrogen atom), 111.4
C-H: Cc1ccc(-c2ccn[c]n2)cc1 + [H] (hydrogen atom), 108.4
C-H: Cc1ccc(-c2c[c]ncn2)cc1 + [H] (hydrogen atom), 106.9
C-C: [CH3] (methyl radical) + [c]1ccc(-c2ccncn2)cc1, 103.7
C-H: [CH2]c1ccc(-c2ccncn2)cc1 + [H] (hydrogen atom), 88.6

Cc1ccc(-c2nccc(C(=O)O)n2)cc1:

C-C: Cc1cc[c]cc1 + O=C(O)c1ccn[c]n1, 119.6
C-H: Cc1ccc(-c2nc[c]c(C(=O)O)n2)cc1 + [H] (hydrogen atom), 117.4
C-H: Cc1c[c]c(-c2nccc(C(=O)O)n2)cc1 + [H] (hydrogen atom), 113.0
C-H: Cc1[c]cc(-c2nccc(C(=O)O)n2)cc1 + [H] (hydrogen atom), 112.8
C-O: Cc1ccc(-c2nccc([C]=O)n2)cc1 + [OH] (hydroxyl radical), 112.8
O-H: Cc1ccc(-c2nccc(C([O])=O)n2)cc1 + [H] (hydrogen atom), 112.7
C-H: Cc1ccc(-c2n[c]cc(C(=O)O)n2)cc1 + [H] (hydrogen atom), 107.1
C-C: [CH3] (methyl radical) + O=C(O)c1ccnc(-c2cc[c]cc2)n1, 103.9
C-C: Cc1ccc(-c2n[c]ccn2)cc1 + O=[C]O, 99.6
C-H: [CH2]c1ccc(-c2nccc(C(=O)O)n2)cc1 + [H] (hydrogen atom), 88.5